Reaction energies, calculated (gas phase, 298.15 K, ±2 to 4 kJ/mol)

| reaction | type | reaction enthalpy (kJ/mol) | ΔG (kJ/mol) |
| --- | --- | --- | --- |
| CC + CC(C)c1ccc(C(C)C)cc1 ⇌ CC(C)c1ccc(C(C)(C)C)cc1 + C | reverse of the exchange of groups with methane | -15.7 | -10.6 |
| CC(C)c1ccc(C(C)(C)C)c(Cl)c1 + Cl ⇌ CC(C)c1ccc(C(C)(C)C)cc1 + ClCl | reverse of the chlorination of the aromatic ring | 111.1 | 107.4 |
| CC(C)c1ccc(C(C)(C)C)cc1[N+](=O)[O-] + O ⇌ CC(C)c1ccc(C(C)(C)C)cc1 + O[N+](=O)[O-] | reverse of the nitration of the aromatic ring with nitric acid | 119.4 | 112.4 |
| CC(C)(C)c1ccc(C(C)(C)Cl)cc1 + Cl ⇌ CC(C)c1ccc(C(C)(C)C)cc1 + ClCl | reverse of the chlorination of a saturated carbon | 131.5 | 126.0 |
| Cc1ccc(C(=O)CCC(=O)O)cc1 + O ⇌ Cc1ccc(C(=O)CCC=O)cc1 + OO | reverse of the oxidation of the C(=O)-H group with hydrogen peroxide | 370.9 | 364.1 |
| Cc1ccc(C(O)(C#N)CCC=O)cc1 ⇌ Cc1ccc(C(=O)CCC=O)cc1 + C#N | reverse of the addition of hydrogen cyanide to the carbonyl group | 33.0 | -16.7 |
| Cc1ccc(C(=O)CCC=O)c([N+](=O)[O-])c1 + O ⇌ Cc1ccc(C(=O)CCC=O)cc1 + O[N+](=O)[O-] | reverse of the nitration of the aromatic ring with nitric acid | 108.6 | 101.3 |
| CN=C(CCC=O)c1ccc(C)cc1 + O ⇌ Cc1ccc(C(=O)CCC=O)cc1 + CN | reverse of the imine formation with methylamine | -2.8 | -7.5 |
| Cc1cccc(OC[N+](=O)[O-])c1 + Cc1ccccc1 ⇌ O=[N+]([O-])COc1cccc(Cc2ccccc2)c1 + C | reverse of the exchange of groups with methane | -13.6 | 3.9 |
| O=[N+]([O-])C(Cl)Oc1cccc(Cc2ccccc2)c1 + Cl ⇌ O=[N+]([O-])COc1cccc(Cc2ccccc2)c1 + ClCl | reverse of the chlorination of a saturated carbon | 101.8 | 98.9 |
| NCOc1cccc(Cc2ccccc2)c1 + 2 O ⇌ O=[N+]([O-])COc1cccc(Cc2ccccc2)c1 + 3 [H][H] | reverse of the reduction of the nitro group with hydrogen | 460.8 | 447.3 |
| O=[N+]([O-])COc1cccc(Cc2cccc(Cl)c2)c1 + Cl ⇌ O=[N+]([O-])COc1cccc(Cc2ccccc2)c1 + ClCl | reverse of the chlorination of the aromatic ring | 120.3 | 116.8 |
| Clc1ccc(NCCOc2cnns2)nn1 + Cl ⇌ c1cnnc(NCCOc2cnns2)c1 + ClCl | reverse of the chlorination of the aromatic ring | 118.9 | 117.6 |
| CCOc1cnns1 + CNc1cccnn1 ⇌ c1cnnc(NCCOc2cnns2)c1 + C | reverse of the exchange of groups with methane | -22.7 | -7.6 |
| ClC(CNc1cccnn1)Oc1cnns1 + Cl ⇌ c1cnnc(NCCOc2cnns2)c1 + ClCl | reverse of the chlorination of a saturated carbon | 126.8 | 124.6 |
| Clc1ccnnc1NCCOc1cnns1 + Cl ⇌ c1cnnc(NCCOc2cnns2)c1 + ClCl | reverse of the chlorination of the aromatic ring | 122.1 | 119.6 |
| CCN + CCN=O ⇌ NCCCN=O + C | reverse of the exchange of groups with methane | -9.3 | -0.7 |
| CCCN + CN=O ⇌ NCCCN=O + C | reverse of the exchange of groups with methane | -16.6 | -6.9 |
| NCC(Cl)CN=O + Cl ⇌ NCCCN=O + ClCl | reverse of the chlorination of a saturated carbon | 126.2 | 125.0 |
| NC(Cl)CCN=O + Cl ⇌ NCCCN=O + ClCl | reverse of the chlorination of a saturated carbon | 150.1 | 147.9 |
| CNC1SCC(OC)(OC(=O)c2nnon2)C1Cl + Cl ⇌ CNC1CC(OC)(OC(=O)c2nnon2)CS1 + ClCl | reverse of the chlorination of a saturated carbon | 112.8 | 109.0 |
| CNC1CC(OC)(OC=O)CS1 + Cc1nnon1 ⇌ CNC1CC(OC)(OC(=O)c2nnon2)CS1 + C | reverse of the exchange of groups with methane | -0.3 | 12.3 |
| CNC1CC(OC)(OC(=O)c2nnon2)CS1=O + O ⇌ CNC1CC(OC)(OC(=O)c2nnon2)CS1 + OO | reverse of the oxidation of the sulfur atom with hydrogen peroxide | 208.9 | 204.4 |
| CNC1(Cl)CC(OC)(OC(=O)c2nnon2)CS1 + Cl ⇌ CNC1CC(OC)(OC(=O)c2nnon2)CS1 + ClCl | reverse of the chlorination of a saturated carbon | 118.7 | 115.5 |
| CCC(C)(C)C + C[Si](C)(C)CO ⇌ CC(C)(C)CC(O)[Si](C)(C)C + C | reverse of the exchange of groups with methane | -19.7 | -6.0 |
| CC(C)C + CCC(O)[Si](C)(C)C ⇌ CC(C)(C)CC(O)[Si](C)(C)C + C | reverse of the exchange of groups with methane | -15.6 | -4.6 |
| CC(C)(C)CC(=O)[Si](C)(C)C + [H][H] ⇌ CC(C)(C)CC(O)[Si](C)(C)C | reverse of the loss of hydrogen from the alcohol | -67.5 | -30.0 |
| CC(C)(C)C=C[Si](C)(C)C + O ⇌ CC(C)(C)CC(O)[Si](C)(C)C | reverse of the loss of water | -11.8 | 36.3 |
| N#Cc1ccc(C2CCC(O)CC2CCO)cc1 ⇌ N#Cc1ccc(C2CCC=CC2CCO)cc1 + O | reverse of the addition of water to the C=C bond | 42.4 | -6.4 |
| N#Cc1ccc(C2CCC(Cl)CC2CCO)cc1 ⇌ N#Cc1ccc(C2CCC=CC2CCO)cc1 + Cl | reverse of the addition of hydrogen chloride to the C=C bond | 69.5 | 23.0 |
| N#Cc1ccc(C2CCCC(Br)C2CCO)cc1 ⇌ N#Cc1ccc(C2CCC=CC2CCO)cc1 + Br | reverse of the addition of hydrogen bromide to the C=C bond | 76.3 | 27.3 |
| N#Cc1ccc(C2CCC(Br)CC2CCO)cc1 ⇌ N#Cc1ccc(C2CCC=CC2CCO)cc1 + Br | reverse of the addition of hydrogen bromide to the C=C bond | 76.3 | 28.5 |
| O=[N+]([O-])c1cncnc1Cc1ccccc1 + O ⇌ c1ccc(Cc2ccncn2)cc1 + O[N+](=O)[O-] | reverse of the nitration of the aromatic ring with nitric acid | 104.6 | 96.4 |
| Clc1ccccc1Cc1ccncn1 + Cl ⇌ c1ccc(Cc2ccncn2)cc1 + ClCl | reverse of the chlorination of the aromatic ring | 126.4 | 122.4 |
| Clc1nccc(Cc2ccccc2)n1 + Cl ⇌ c1ccc(Cc2ccncn2)cc1 + ClCl | reverse of the chlorination of the aromatic ring | 126.1 | 122.7 |
| O=[N+]([O-])c1cc(Cc2ccccc2)ncn1 + O ⇌ c1ccc(Cc2ccncn2)cc1 + O[N+](=O)[O-] | reverse of the nitration of the aromatic ring with nitric acid | 113.0 | 106.0 |
| CN(C)CC(=O)O + CNCOC(C)=O ⇌ CC(=O)OCN(C)C(=O)CN(C)C + O | reverse of the hydrolysis of the C(=O)-N bond | -11.0 | -5.2 |
| CC + CN(C)CC(=O)N(C)COC=O ⇌ CC(=O)OCN(C)C(=O)CN(C)C + C | reverse of the exchange of groups with methane | -43.3 | -40.1 |
| CN(C)CC(=O)N(C)COC(=O)CCl + Cl ⇌ CC(=O)OCN(C)C(=O)CN(C)C + ClCl | reverse of the chlorination of a saturated carbon | 92.5 | 86.9 |
| CC(=O)OCN(CCl)C(=O)CN(C)C + Cl ⇌ CC(=O)OCN(C)C(=O)CN(C)C + ClCl | reverse of the chlorination of a saturated carbon | 129.9 | 125.4 |
| OB(O)C1(Cl)CCCO1 + Cl ⇌ OB(O)C1CCCO1 + ClCl | reverse of the chlorination of a saturated carbon | 147.2 | 144.8 |
| OB(O)C1CCC(Cl)O1 + Cl ⇌ OB(O)C1CCCO1 + ClCl | reverse of the chlorination of a saturated carbon | 149.7 | 145.5 |
| O=C(O)c1cc(CO)c(Cl)cn1 + Cl ⇌ O=C(O)c1cc(CO)ccn1 + ClCl | reverse of the chlorination of the aromatic ring | 117.1 | 114.2 |
| O=C(O)c1cc(C(O)Cl)ccn1 + Cl ⇌ O=C(O)c1cc(CO)ccn1 + ClCl | reverse of the chlorination of a saturated carbon | 132.1 | 128.0 |
| O=C(O)c1cc(CO)c([N+](=O)[O-])cn1 + O ⇌ O=C(O)c1cc(CO)ccn1 + O[N+](=O)[O-] | reverse of the nitration of the aromatic ring with nitric acid | 102.8 | 93.9 |
| OCc1ccncc1 + O=C=O ⇌ O=C(O)c1cc(CO)ccn1 | reverse of the loss of carbon dioxide | 9.5 | 55.5 |